# Heats of reaction, computed (gas phase, 298.15 K, from a machine-learned potential, ±3 kJ/mol)

reaction                                                                                                                               type                                                 heat of reaction (kJ/mol)  Gibbs energy of reaction (kJ/mol)
CS(=O)c1ccc(-c2ccc([N+](=O)[O-])cc2)o1 + ClCl (chlorine) = CS(=O)c1oc(-c2ccc([N+](=O)[O-])cc2)cc1Cl + Cl (hydrogen chloride)           chlorination of the aromatic ring                    -103.0                     -100.6
CS(=O)c1ccc(-c2ccc([N+](=O)[O-])cc2)o1 + 3 [H][H] (hydrogen) = CS(=O)c1ccc(-c2ccc(N)cc2)o1 + 2 O (water)                               reduction of the nitro group with hydrogen           -461.0                     -447.9
CS(=O)c1ccc(-c2ccc([N+](=O)[O-])cc2)o1 + ClCl (chlorine) = CS(=O)c1cc(Cl)c(-c2ccc([N+](=O)[O-])cc2)o1 + Cl (hydrogen chloride)         chlorination of the aromatic ring                    -105.1                     -102.2
CS(=O)c1ccc(-c2ccc([N+](=O)[O-])cc2)o1 + O[N+](=O)[O-] (nitric acid) = CS(=O)c1oc(-c2ccc([N+](=O)[O-])cc2)cc1[N+](=O)[O-] + O (water)  nitration of the aromatic ring with nitric acid      -101.5                     -93.8
CS(=O)c1ccc(C2CC2)o1 + O[N+](=O)[O-] (nitric acid) = CS(=O)c1oc(C2CC2)cc1[N+](=O)[O-] + O (water)                                      nitration of the aromatic ring with nitric acid      -106.7                     -99.6
CS(=O)c1ccc(C2CC2)o1 + O[N+](=O)[O-] (nitric acid) = CS(=O)c1cc([N+](=O)[O-])c(C2CC2)o1 + O (water)                                    nitration of the aromatic ring with nitric acid      -114.4                     -108.5
CS(=O)c1ccc(C2CC2)o1 + ClCl (chlorine) = CS(=O)c1cc(Cl)c(C2CC2)o1 + Cl (hydrogen chloride)                                             chlorination of the aromatic ring                    -108.8                     -107.5
CS(=O)c1ccc(C2CC2)o1 + [H][H] (hydrogen) = CCCc1ccc(S(C)=O)o1                                                                          opening of the three-membered ring with hydrogen     -149.8                     -117.1
CS(=O)c1ccco1 (2-methylsulfinylfuran) + ClCl (chlorine) = CS(=O)c1ccc(Cl)o1 + Cl (hydrogen chloride)                                   chlorination of the aromatic ring                    -109.2                     -107.1
CS(=O)c1ccco1 (2-methylsulfinylfuran) + ClCl (chlorine) = CS(=O)c1occc1Cl + Cl (hydrogen chloride)                                     chlorination of the aromatic ring                    -103.4                     -100.9
CS(=O)c1ccco1 (2-methylsulfinylfuran) + O[N+](=O)[O-] (nitric acid) = CS(=O)c1cc([N+](=O)[O-])co1 + O (water)                          nitration of the aromatic ring with nitric acid      -104.1                     -98.3
CS(=O)c1ccco1 (2-methylsulfinylfuran) + O[N+](=O)[O-] (nitric acid) = CS(=O)c1ccc([N+](=O)[O-])o1 + O (water)                          nitration of the aromatic ring with nitric acid      -101.0                     -95.3
CSc1ccc(-c2ccc(F)cc2)o1 + ClCl (chlorine) = CSc1cc(Cl)c(-c2ccc(F)cc2)o1 + Cl (hydrogen chloride)                                       chlorination of the aromatic ring                    -108.0                     -105.4
CSc1ccc(-c2ccc(F)cc2)o1 + O[N+](=O)[O-] (nitric acid) = CSc1ccc(-c2ccc(F)c([N+](=O)[O-])c2)o1 + O (water)                              nitration of the aromatic ring with nitric acid      -96.4                      -89.8
CSc1ccc(-c2ccc(F)cc2)o1 + OO (hydrogen peroxide) = CS(=O)c1ccc(-c2ccc(F)cc2)o1 + O (water)                                             oxidation of the sulfur atom with hydrogen peroxide  -196.3                     -189.4
CSc1ccc(-c2ccc(F)cc2)o1 + ClCl (chlorine) = Fc1ccc(-c2ccc(SCCl)o2)cc1 + Cl (hydrogen chloride)                                         chlorination of a saturated carbon                   -111.7                     -107.4
CSc1ccc(Br)o1 + O[N+](=O)[O-] (nitric acid) = CSc1cc([N+](=O)[O-])c(Br)o1 + O (water)                                                  nitration of the aromatic ring with nitric acid      -104.7                     -99.1
CSc1ccc(Br)o1 + OO (hydrogen peroxide) = CS(=O)c1ccc(Br)o1 + O (water)                                                                 oxidation of the sulfur atom with hydrogen peroxide  -201.8                     -196.3
CSc1ccc(Br)o1 + ClCl (chlorine) = ClCSc1ccc(Br)o1 + Cl (hydrogen chloride)                                                             chlorination of a saturated carbon                   -117.4                     -114.8
CSc1ccc(Br)o1 + ClCl (chlorine) = CSc1cc(Cl)c(Br)o1 + Cl (hydrogen chloride)                                                           chlorination of the aromatic ring                    -105.1                     -104.2
CSc1ccc(C#N)o1 + O[N+](=O)[O-] (nitric acid) = CSc1oc(C#N)cc1[N+](=O)[O-] + O (water)                                                  nitration of the aromatic ring with nitric acid      -111.4                     -105.1
CSc1ccc(C#N)o1 + ClCl (chlorine) = N#Cc1ccc(SCCl)o1 + Cl (hydrogen chloride)                                                           chlorination of a saturated carbon                   -111.1                     -108.8
CSc1ccc(C#N)o1 + C (methane) = C#N (hydrogen cyanide) + CSc1ccc(C)o1                                                                   exchange of groups with methane                      18.9                       16.0
CSc1ccc(C#N)o1 + O[N+](=O)[O-] (nitric acid) = CSc1cc([N+](=O)[O-])c(C#N)o1 + O (water)                                                nitration of the aromatic ring with nitric acid      -93.7                      -88.6